**Deprotonation enthalpies of Oc1ccc(O)c(O)c1, computed (isolated molecules, 298.15 K, machine-learned potential, ±0.02 eV)**

ion formed: atom, deprotonation enthalpy (eV)
- [O-]c1cc(O)ccc1O: O, 14.627
- [O-]c1ccc(O)cc1O: O, 14.761
- [O-]c1ccc(O)c(O)c1: O, 15.148